Conformers (calculated, isolated molecules, atoms numbered as in the SMILES, hydrogens last, machine-learned potential, ±0.1 kcal/mol):

CC(=O)Oc1cc(-c2ccccc2)c(CO)o1:

conformer: shape, relative energy (kcal/mol)
- 1: C1-C2-O4-C5 -180°; C2-O4-C5-C6 1°; C6-C7-C8-C9 146°; C7-C14-C15-O16 89°; C14-C15-O16-H29 58°, 0.00
- 2: C1-C2-O4-C5 -179°; C2-O4-C5-C6 -107°; C6-C7-C8-C9 -33°; C7-C14-C15-O16 86°; C14-C15-O16-H29 52°, 0.18
- 3: C1-C2-O4-C5 179°; C2-O4-C5-C6 3°; C6-C7-C8-C9 -34°; C7-C14-C15-O16 92°; C14-C15-O16-H29 174°, 1.17

NC(=O)c1c(/N=N\c2ncn[nH]2)ccc2sccc12:

- 1: H20-N1-C2-O3 6°; N1-C2-C4-C5 127°; C4-C5-N6-N7 115°; N6-N7-C8-N9 124°; hydrogen bond N12-H···O3 1.92 Å, 0.00
- 2: H20-N1-C2-O3 -165°; N1-C2-C4-C5 48°; C4-C5-N6-N7 -122°; N6-N7-C8-N9 48°; hydrogen bond N1-H···N9 2.14 Å, 1.21

Cc1cc2c(c(C(F)(F)F)c1)[C@@H](Br)CC2:

- 1: C5-C6-C7-F8 57°, 0.00
- 2: C5-C6-C7-F8 34°, 3.58